**Conformers of CO[C@H]1CC[C@H](N)C[C@@H]1S(C)(=O)=O (calculated, gas phase, atoms numbered as in the SMILES, hydrogens last, from a machine-learned potential, ±0.1 kcal/mol)**

conformer: shape, ΔE (kcal/mol)
1: C1-O2-C3-C4 86°; C5-C6-N7-H23 -64°; C8-C9-S10-C11 158°; O2 on C3 equatorial; N7 on C6 equatorial; S10 on C9 equatorial, 0.00
2: C1-O2-C3-C4 86°; C5-C6-N7-H23 62°; C8-C9-S10-C11 157°; O2 on C3 equatorial; N7 on C6 equatorial; S10 on C9 equatorial, 0.05
3: C1-O2-C3-C4 -51°; C5-C6-N7-H23 -180°; C8-C9-S10-C11 171°; O2 on C3 equatorial; N7 on C6 equatorial; S10 on C9 equatorial, 3.10
4: C1-O2-C3-C4 78°; C5-C6-N7-H23 -51°; C8-C9-S10-C11 38°; O2 on C3 axial; N7 on C6 axial; S10 on C9 axial; hydrogen bond N7-H···O12 2.11 Å, 3.17
5: C1-O2-C3-C4 79°; C5-C6-N7-H23 -173°; C8-C9-S10-C11 177°, 4.54